# Calculated vibrations (gas phase, harmonic)

## O=C(CCl)c1ccccc1C(=O)N[C@@]12CCS[C@H]1CCCCNC2, C18H23ClN2O2S

Vibrational wavenumbers, cm⁻¹: 11, 21, 33, 42, 58, 83, 88, 110, 120, 132, 160, 167, 190, 199, 204, 231, 248, 266, 277, 300, 319, 340, 376, 381, 397, 417, 434, 464, 483, 491, 504, 531, 539, 570, 591, 605, 664, 671, 700, 716, 729, 749, 765, 766, 786, 807, 816, 818, 830, 851, 885, 896, 903, 931, 940, 942, 976, 993, 999, 1009, 1011, 1043, 1046, 1061, 1076, 1088, 1104, 1117, 1141, 1150, 1169, 1170, 1176, 1184, 1194, 1202, 1205, 1225, 1249, 1261, 1267, 1289, 1292, 1300, 1310, 1319, 1324, 1340, 1343, 1349, 1372, 1378, 1388, 1396, 1414, 1424, 1475, 1479, 1486, 1489, 1491, 1495, 1498, 1505, 1507, 1513, 1522, 1561, 1619, 1644, 1708, 1763, 2947, 3020, 3025, 3031, 3044, 3056, 3061, 3068, 3076, 3077, 3085, 3106, 3109, 3116, 3122, 3131, 3166, 3191, 3201, 3202, 3212, 3573, 3608
Zero-point energy: 1028.1 kJ/mol
Entropy at 298.15 K (vibrations below 60 cm^-1 counted as 60): 656.0 J/(mol K)
Rotational constants (GHz): 0.307, 0.137, 0.115

## O=C(CCl)c1ccncn1, C6H5ClN2O

Vibrational wavenumbers, cm⁻¹: 44, 74, 132, 155, 244, 312, 361, 422, 473, 580, 656, 691, 779, 809, 817, 861, 938, 988, 1008, 1026, 1034, 1084, 1178, 1185, 1209, 1263, 1320, 1350, 1422, 1446, 1500, 1603, 1623, 1782, 3094, 3146, 3186, 3197, 3229
Zero-point energy: 276.5 kJ/mol
Entropy at 298.15 K (vibrations below 60 cm^-1 counted as 60): 392.6 J/(mol K)
Rotational constants (GHz): 3.601, 0.577, 0.499

## O=C(CCl)c1cnnc(SC2CCCCC2)c1, C12H15ClN2OS

Vibrational wavenumbers, cm⁻¹: 20, 29, 52, 63, 64, 118, 133, 156, 184, 195, 228, 251, 268, 321, 357, 388, 401, 418, 441, 478, 490, 501, 514, 566, 678, 710, 748, 760, 800, 805, 838, 858, 867, 905, 911, 912, 938, 942, 955, 1001, 1026, 1052, 1065, 1070, 1092, 1094, 1122, 1153, 1155, 1197, 1208, 1216, 1240, 1281, 1290, 1300, 1302, 1321, 1333, 1369, 1376, 1382, 1388, 1393, 1399, 1405, 1481, 1484, 1491, 1493, 1498, 1510, 1564, 1634, 1754, 3018, 3021, 3025, 3027, 3031, 3069, 3079, 3080, 3084, 3088, 3093, 3104, 3178, 3198, 3214
Zero-point energy: 674.1 kJ/mol
Entropy at 298.15 K (vibrations below 60 cm^-1 counted as 60): 545.6 J/(mol K)
Rotational constants (GHz): 0.902, 0.160, 0.148